## Computed conformers (isolated molecules, atoms numbered as in the SMILES, hydrogens last, ±0.1 kcal/mol)

### CN(C(=O)N[C@@]12C[C@@H](B(O)O)CS[C@@H]1[C@H](S)CCCN2)C1CC1

conformer,shape,energy above the lowest (kcal/mol)
1,C1-N2-C3-O4 -18°; N2-C3-N5-C6 165°; C3-N5-C6-C7 -58°; C7-C8-B9-O10 2°; C8-B9-O10-H31 1°; N5 on C6 equatorial; N20 on C6 axial; B9 on C8 equatorial; C15 on C14 equatorial,0.00
2,C1-N2-C3-O4 15°; N2-C3-N5-C6 -169°; C3-N5-C6-C7 62°; C7-C8-B9-O10 -55°; C8-B9-O10-H31 0°; N5 on C6 equatorial; N20 on C6 axial; B9 on C8 equatorial; C15 on C14 equatorial; hydrogen bond N20-H···O4 2.16 Å,3.88
3,C1-N2-C3-O4 -17°; N2-C3-N5-C6 174°; C3-N5-C6-C7 71°; C7-C8-B9-O10 0°; C8-B9-O10-H31 -2°; N5 on C6 equatorial; N20 on C6 axial; B9 on C8 equatorial; C15 on C14 equatorial; hydrogen bond N20-H···O4 2.17 Å,4.12
4,C1-N2-C3-O4 -16°; N2-C3-N5-C6 -174°; C3-N5-C6-C7 66°; C7-C8-B9-O10 122°; C8-B9-O10-H31 0°; N5 on C6 equatorial; N20 on C6 axial; B9 on C8 equatorial; C15 on C14 equatorial; hydrogen bond N20-H···O4 2.05 Å,5.13
5,C1-N2-C3-O4 167°; N2-C3-N5-C6 172°; C3-N5-C6-C7 -61°; C7-C8-B9-O10 139°; C8-B9-O10-H31 179°; N5 on C6 equatorial; N20 on C6 axial; B9 on C8 equatorial; C15 on C14 equatorial,5.99

### CN(C(=O)N[C@@]12C[C@H](B(O)O)CS[C@@H]1[C@@H](S)CCCN2)C1CC1

conformer,shape,energy above the lowest (kcal/mol)
1,C1-N2-C3-O4 18°; N2-C3-N5-C6 -166°; C3-N5-C6-C7 57°; C7-C8-B9-O10 -131°; C8-B9-O10-H31 -179°; N5 on C6 axial; N20 on C6 equatorial; B9 on C8 equatorial; C15 on C14 axial; hydrogen bond N20-H···O4 2.17 Å,0.00
2,C1-N2-C3-O4 -14°; N2-C3-N5-C6 -169°; C3-N5-C6-C7 60°; C7-C8-B9-O10 24°; C8-B9-O10-H31 -2°; N5 on C6 axial; N20 on C6 equatorial; B9 on C8 equatorial; C15 on C14 axial; hydrogen bond N20-H···O4 2.13 Å,0.60
3,C1-N2-C3-O4 164°; N2-C3-N5-C6 -163°; C3-N5-C6-C7 54°; C7-C8-B9-O10 -132°; C8-B9-O10-H31 -179°; N5 on C6 axial; N20 on C6 equatorial; B9 on C8 equatorial; C15 on C14 axial; hydrogen bond N20-H···O4 2.20 Å,2.10
4,C1-N2-C3-O4 -166°; N2-C3-N5-C6 -169°; C3-N5-C6-C7 61°; C7-C8-B9-O10 87°; C8-B9-O10-H31 -176°; N5 on C6 axial; N20 on C6 equatorial; B9 on C8 equatorial; C15 on C14 axial; hydrogen bond N20-H···O4 2.10 Å,6.19
5,C1-N2-C3-O4 -18°; N2-C3-N5-C6 163°; C3-N5-C6-C7 -163°; C7-C8-B9-O10 -4°; C8-B9-O10-H31 -179°; N5 on C6 axial; N20 on C6 equatorial; B9 on C8 equatorial; C15 on C14 axial,9.46

### c1cnc(OC[C@@]23CCNCN[C@H]2O[C@@H]2OCSC[C@@H]23)nc1

conformer,shape,energy above the lowest (kcal/mol)
1,N3-C4-O5-C6 -177°; C4-O5-C6-C7 -175°; O5-C6-C7-C8 -168°,0.00
2,N3-C4-O5-C6 -180°; C4-O5-C6-C7 177°; O5-C6-C7-C8 64°,0.20
3,N3-C4-O5-C6 -1°; C4-O5-C6-C7 108°; O5-C6-C7-C8 58°,0.51
4,N3-C4-O5-C6 -1°; C4-O5-C6-C7 179°; O5-C6-C7-C8 67°,1.56
5,N3-C4-O5-C6 1°; C4-O5-C6-C7 178°; O5-C6-C7-C8 66°,2.12